Computed reaction energies (gas phase, 298.15 K, from a machine-learned potential, ±0.6 kcal/mol)

reaction: type; reaction enthalpy (kcal/mol)
C#CC1=CC(OC)C1 + Cl -> C#CC1(Cl)CC(OC)C1: addition of hydrogen chloride to the C=C bond; -14.9
C#CC1=CC(OC)C1 + ClCl -> C#CC1=CC(Cl)(OC)C1 + Cl: chlorination of a saturated carbon; -33.9
C#CC1=CC(OC)C1 + Br -> C#CC1(Br)CC(OC)C1: addition of hydrogen bromide to the C=C bond; -16.9
C#CC1=CC(OC)C1 + [H][H] -> C#CC1CC(OC)C1: hydrogenation of the C=C bond; -30.7
N#CC(N)(CF)Oc1ccccc1 + C -> C#N + CC(N)(CF)Oc1ccccc1: exchange of groups with methane; 1.8
N#CC(N)(CF)Oc1ccccc1 + ClCl -> N#CC(N)(CF)Oc1cccc(Cl)c1 + Cl: chlorination of the aromatic ring; -28.3
N#CC(N)(CF)Oc1ccccc1 + C -> CC(N)(C#N)Oc1ccccc1 + CF: exchange of groups with methane; 3.3
N#CC(N)(CF)Oc1ccccc1 + O[N+](=O)[O-] -> N#CC(N)(CF)Oc1cccc([N+](=O)[O-])c1 + O: nitration of the aromatic ring with nitric acid; -28.6
C=CCc1nccc(CO)n1 + C=CC=C -> OCc1ccnc(CC2CC=CCC2)n1: Diels-Alder reaction with 1,3-butadiene; -40.8
C=CCc1nccc(CO)n1 + Br -> CC(Br)Cc1nccc(CO)n1: addition of hydrogen bromide to the C=C bond; -20.5
C=CCc1nccc(CO)n1 -> C=CCc1nccc(C=O)n1 + [H][H]: loss of hydrogen from the alcohol; 19.3
C=CCc1nccc(CO)n1 + [H][H] -> CCCc1nccc(CO)n1: hydrogenation of the C=C bond; -31.0
C1CC(C2CN=NN2)C1 + ClCl -> ClC1(C2CCC2)CN=NN1 + Cl: chlorination of a saturated carbon; -34.1
C1CC(C2CN=NN2)C1 + [H][H] -> CCC(C)C1CN=NN1: opening of the four-membered ring with hydrogen; -34.2
C1CC(C2CN=NN2)C1 + [H][H] -> CCCCC1CN=NN1: opening of the four-membered ring with hydrogen; -33.5
C1CC(C2CN=NN2)C1 + ClCl -> ClC1CCC1C1CN=NN1 + Cl: chlorination of a saturated carbon; -32.4